Calculated conformers (gas phase, atoms numbered as in the SMILES, hydrogens last, ±0.4 kJ/mol)

**C=C[C@@H](CN)N/C=C\S**

conformer  shape                                                                                         ΔE (kJ/mol)
1          C1-C2-C3-C4 -122°; C2-C3-C4-N5 -169°; C3-C4-N5-H16 -175°; C2-C3-N6-C7 79°; C3-N6-C7-C8 -153°  0.0
2          C1-C2-C3-C4 114°; C2-C3-C4-N5 177°; C3-C4-N5-H16 -167°; C2-C3-N6-C7 62°; C3-N6-C7-C8 155°     0.4
3          C1-C2-C3-C4 114°; C2-C3-C4-N5 64°; C3-C4-N5-H16 -80°; C2-C3-N6-C7 62°; C3-N6-C7-C8 -156°      3.4
4          C1-C2-C3-C4 -107°; C2-C3-C4-N5 -179°; C3-C4-N5-H16 -170°; C2-C3-N6-C7 72°; C3-N6-C7-C8 154°   3.9
5          C1-C2-C3-C4 110°; C2-C3-C4-N5 -67°; C3-C4-N5-H16 65°; C2-C3-N6-C7 62°; C3-N6-C7-C8 154°       5.2

**COC(=O)/C=C\N(C)CCC(=O)O**

conformer  shape                                                                                                                        ΔE (kJ/mol)
1          C1-O2-C3-O4 -2°; O2-C3-C5-C6 170°; C5-C6-N7-C8 176°; C6-N7-C9-C10 122°; N7-C9-C10-C11 -35°; hydrogen bond O13-H···O4 1.71 Å  0.0
2          C1-O2-C3-O4 -1°; O2-C3-C5-C6 171°; C5-C6-N7-C8 -17°; C6-N7-C9-C10 -103°; N7-C9-C10-C11 70°                                   3.7
3          C1-O2-C3-O4 0°; O2-C3-C5-C6 176°; C5-C6-N7-C8 177°; C6-N7-C9-C10 113°; N7-C9-C10-C11 178°                                    4.0
4          C1-O2-C3-O4 0°; O2-C3-C5-C6 179°; C5-C6-N7-C8 170°; C6-N7-C9-C10 97°; N7-C9-C10-C11 69°                                      7.3
5          C1-O2-C3-O4 1°; O2-C3-C5-C6 -170°; C5-C6-N7-C8 20°; C6-N7-C9-C10 -87°; N7-C9-C10-C11 177°                                    10.7

**N=C(C[SiH3])OCC(F)F**

conformer  shape                                                                   ΔE (kJ/mol)
1          N1-C2-C3-Si4 100°; N1-C2-O5-C6 2°; C2-O5-C6-C7 -80°; O5-C6-C7-F8 -177°  0.0
2          N1-C2-C3-Si4 97°; N1-C2-O5-C6 -3°; C2-O5-C6-C7 80°; O5-C6-C7-F8 61°     0.3
3          N1-C2-C3-Si4 110°; N1-C2-O5-C6 -3°; C2-O5-C6-C7 80°; O5-C6-C7-F8 62°    0.4
4          N1-C2-C3-Si4 97°; N1-C2-O5-C6 0°; C2-O5-C6-C7 179°; O5-C6-C7-F8 -69°    2.2
5          N1-C2-C3-Si4 103°; N1-C2-O5-C6 -8°; C2-O5-C6-C7 -102°; O5-C6-C7-F8 56°  8.7

**CC#C[C@@H]1C[C@@H]1C(=O)Oc1[nH]ccc1C(F)(F)F**

conformer  shape                                                                                                           ΔE (kJ/mol)
1          C5-C6-C7-O8 168°; C6-C7-O9-C10 -171°; C7-O9-C10-N11 -8°; C13-C14-C15-F16 -30°; hydrogen bond N11-H···O8 2.02 Å  0.0
2          C5-C6-C7-O8 173°; C6-C7-O9-C10 -169°; C7-O9-C10-N11 -6°; C13-C14-C15-F16 101°; hydrogen bond N11-H···O8 2.02 Å  0.0
3          C5-C6-C7-O8 -13°; C6-C7-O9-C10 -180°; C7-O9-C10-N11 -6°; C13-C14-C15-F16 121°; hydrogen bond N11-H···O8 2.02 Å  3.0
4          C5-C6-C7-O8 -10°; C6-C7-O9-C10 179°; C7-O9-C10-N11 -1°; C13-C14-C15-F16 120°; hydrogen bond N11-H···O8 2.02 Å   3.0

**CC#C[C@@H]1C[C@H]1C(=O)Oc1[nH]ccc1C(F)(F)F**

conformer  shape                                                                                                          ΔE (kJ/mol)
1          C5-C6-C7-O8 32°; C6-C7-O9-C10 179°; C7-O9-C10-N11 1°; C13-C14-C15-F16 120°; hydrogen bond N11-H···O8 2.02 Å    0.0
2          C5-C6-C7-O8 30°; C6-C7-O9-C10 180°; C7-O9-C10-N11 -1°; C13-C14-C15-F16 2°; hydrogen bond N11-H···O8 2.02 Å     0.0
3          C5-C6-C7-O8 32°; C6-C7-O9-C10 -180°; C7-O9-C10-N11 5°; C13-C14-C15-F16 -123°; hydrogen bond N11-H···O8 2.03 Å  0.0
4          C5-C6-C7-O8 31°; C6-C7-O9-C10 -180°; C7-O9-C10-N11 0°; C13-C14-C15-F16 114°; hydrogen bond N11-H···O8 2.02 Å   0.0
5          C5-C6-C7-O8 32°; C6-C7-O9-C10 179°; C7-O9-C10-N11 3°; C13-C14-C15-F16 112°; hydrogen bond N11-H···O8 2.02 Å    0.1

**CN(C)c1cc(CN)on1**

conformer  shape                                                  ΔE (kJ/mol)
1          C1-N2-C4-C5 35°; C5-C6-C7-N8 112°; C6-C7-N8-H20 60°    0.0
2          C1-N2-C4-C5 -35°; C5-C6-C7-N8 115°; C6-C7-N8-H20 59°   0.0
3          C1-N2-C4-C5 -35°; C5-C6-C7-N8 -16°; C6-C7-N8-H20 172°  1.8
4          C1-N2-C4-C5 171°; C5-C6-C7-N8 -16°; C6-C7-N8-H20 -72°  2.1